Relaxed molecules: calculated positions (Å); atoms in the order of the SMILES, hydrogens last

# CC(=O)OC[C@H](Cl)c1ccncc1

atom	x (Å)	y (Å)	z (Å)
C1	0.203	1.043	-3.007
C2	-0.850	0.492	-2.098
O3	-1.575	-0.439	-2.338
O4	-0.881	1.171	-0.932
C5	-1.838	0.715	0.029
C6	-1.419	-0.613	0.652
Cl7	-2.558	-0.919	1.999
C8	0.005	-0.603	1.122
C9	0.967	-1.317	0.418
C10	2.295	-1.246	0.827
N11	2.709	-0.525	1.869
C12	1.774	0.155	2.541
C13	0.426	0.150	2.213
H14	0.073	2.116	-3.123
H15	0.147	0.545	-3.967
H16	1.181	0.875	-2.556
H17	-1.864	1.491	0.789
H18	-2.816	0.609	-0.435
H19	-1.571	-1.416	-0.061
H20	0.691	-1.925	-0.434
H21	3.058	-1.797	0.295
H22	2.125	0.731	3.388
H23	-0.281	0.710	2.808

Bonds of each atom but hydrogen, with their lengths:
C1: C2 1.496, H14 1.087, H15 1.083, H16 1.090
C2: C1 1.496, O3 1.204, O4 1.350
O3: C2 1.204
O4: C2 1.350, C5 1.431
C5: O4 1.431, C6 1.526, H17 1.086, H18 1.088
C6: C5 1.526, Cl7 1.790, C8 1.500, H19 1.085
Cl7: C6 1.790
C8: C6 1.500, C9 1.390, C13 1.391
C9: C8 1.390, C10 1.391, H20 1.082
C10: C9 1.391, N11 1.333, H21 1.081
N11: C10 1.333, C12 1.337
C12: N11 1.337, C13 1.387, H22 1.083
C13: C8 1.391, C12 1.387, H23 1.080

Angles: C1–C2–O3 126°, C1–C2–O4 111°, O3–C2–O4 123°, C2–O4–C5 116°, O4–C5–C6 112°, C5–C6–Cl7 106°, C5–C6–C8 113°, Cl7–C6–C8 112°, C6–C8–C9 120°, C6–C8–C13 122°, C9–C8–C13 118°, C8–C9–C10 119°, C9–C10–N11 124°, C10–N11–C12 117°, N11–C12–C13 124°, C8–C13–C12 119°

# OB(O)C/C=C\C(F)F

atom	x (Å)	y (Å)	z (Å)
O1	-1.930	-0.876	-0.225
B2	-1.653	0.050	0.730
O3	-2.680	0.566	1.457
C4	-0.179	0.556	1.042
C5	0.475	1.134	-0.172
C6	1.303	0.497	-1.004
C7	1.740	-0.907	-0.790
F8	2.781	-1.206	-1.602
F9	0.727	-1.788	-1.121
H10	-1.153	-1.199	-0.689
H11	-3.522	0.185	1.197
H12	0.390	-0.298	1.420
H13	-0.220	1.301	1.836
H14	0.202	2.153	-0.422
H15	1.691	0.977	-1.891
H16	2.028	-1.143	0.232

Bonds of each atom but hydrogen, with their lengths:
O1: B2 1.359, H10 0.961
B2: O1 1.359, O3 1.360, C4 1.589
O3: B2 1.360, H11 0.960
C4: B2 1.589, C5 1.495, H12 1.094, H13 1.090
C5: C4 1.495, C6 1.336, H14 1.084
C6: C5 1.336, C7 1.486, H15 1.081
C7: C6 1.486, F8 1.354, F9 1.383, H16 1.088
F8: C7 1.354
F9: C7 1.383

Angles: O1–B2–O3 119°, O1–B2–C4 123°, O3–B2–C4 118°, B2–C4–C5 112°, C4–C5–C6 126°, C5–C6–C7 123°, C6–C7–F8 110°, C6–C7–F9 111°, F8–C7–F9 106°